Bond strengths of CCc1c[nH]c2cc(C(C)(C)C)ccc12, calculated (gas phase, 298.15 K, ±0.6 kcal/mol):

bond: radicals formed, bond dissociation enthalpy (kcal/mol)
C-C: CCc1c[nH]c2cc([C](C)C)ccc12 + [CH3], 75.7
C-C: [CH3] + [CH2]c1c[nH]c2cc(C(C)(C)C)ccc12, 76.8
C-H: C[CH]c1c[nH]c2cc(C(C)(C)C)ccc12 + [H], 86.8
N-H: CCC1=C[N]c2cc(C(C)(C)C)ccc21 + [H], 89.6
C-C: CCc1c[nH]c2c[c]ccc12 + C[C](C)C, 98.3
C-H: [CH2]Cc1c[nH]c2cc(C(C)(C)C)ccc12 + [H], 101.4
C-H: [CH2]C(C)(C)c1ccc2c(CC)c[nH]c2c1 + [H], 102.0
C-C: [CH2]C + CC(C)(C)c1ccc2[c]c[nH]c2c1, 109.2
C-H: CCc1c[nH]c2cc(C(C)(C)C)[c]cc12 + [H], 111.6
C-H: CCc1c[nH]c2[c]c(C(C)(C)C)ccc12 + [H], 112.0
C-H: CCc1c[nH]c2cc(C(C)(C)C)c[c]c12 + [H], 112.5
C-H: CCc1[c][nH]c2cc(C(C)(C)C)ccc12 + [H], 118.9